**Vibrations, calculated (isolated molecules, harmonic)**

COc1ncc(/N=C(\C=O)c2nnon2)c(OC(F)(F)F)c1SC, C11H8F3N5O4S

Harmonic vibrations (cm^-1): 21, 30, 32, 41, 50, 54, 72, 82, 95, 105, 124, 142, 154, 163, 175, 191, 207, 219, 229, 252, 300, 324, 329, 372, 393, 420, 454, 462, 473, 514, 525, 550, 599, 606, 622, 636, 660, 676, 686, 727, 735, 753, 774, 810, 854, 886, 919, 930, 964, 981, 982, 995, 1009, 1023, 1049, 1108, 1123, 1184, 1200, 1205, 1212, 1249, 1272, 1305, 1310, 1334, 1342, 1352, 1418, 1424, 1467, 1472, 1494, 1496, 1497, 1508, 1509, 1561, 1591, 1622, 1677, 1772, 2995, 3057, 3060, 3141, 3150, 3166, 3171, 3173
Zero-point energy: 5.520 eV
Entropy at 298.15 K (vibrations below 60 cm^-1 counted as 60): 670.3 J/(mol K)
Rotational constants (GHz): 0.393, 0.143, 0.119

O=Cc1cc2cccc(S)c2[nH]1, C9H7NOS

Harmonic vibrations (cm^-1): 87, 118, 128, 140, 199, 220, 276, 332, 374, 422, 499, 510, 537, 577, 602, 650, 656, 757, 774, 781, 828, 878, 915, 950, 963, 982, 1006, 1012, 1067, 1150, 1166, 1223, 1233, 1334, 1337, 1380, 1396, 1458, 1466, 1532, 1573, 1614, 1656, 1726, 2677, 2979, 3188, 3198, 3210, 3250, 3647
Zero-point energy: 3.759 eV
Entropy at 298.15 K (vibrations below 60 cm^-1 counted as 60): 417.3 J/(mol K)
Rotational constants (GHz): 1.295, 0.646, 0.432

CN[C@H]1[C@@H](F)[C@]1(NC[C@H]1CCNC[C@H]1OC)N(CN)C(C)=O, C14H28FN5O2

Harmonic vibrations (cm^-1): 20, 31, 51, 60, 68, 70, 80, 94, 106, 120, 124, 140, 148, 156, 170, 190, 210, 219, 235, 255, 271, 280, 282, 314, 340, 353, 360, 365, 391, 402, 426, 444, 471, 516, 546, 565, 619, 627, 659, 681, 687, 738, 781, 801, 811, 828, 850, 881, 889, 907, 952, 958, 970, 979, 985, 1010, 1017, 1038, 1044, 1050, 1064, 1067, 1070, 1081, 1118, 1126, 1134, 1135, 1144, 1160, 1169, 1170, 1180, 1188, 1194, 1213, 1227, 1229, 1257, 1270, 1278, 1296, 1303, 1329, 1330, 1347, 1352, 1365, 1372, 1373, 1386, 1389, 1394, 1417, 1422, 1425, 1434, 1455, 1460, 1479, 1484, 1485, 1492, 1497, 1499, 1500, 1502, 1503, 1506, 1510, 1518, 1519, 1531, 1533, 1647, 1722, 2962, 2989, 3000, 3010, 3019, 3036, 3041, 3043, 3045, 3051, 3053, 3073, 3074, 3081, 3094, 3099, 3111, 3124, 3127, 3135, 3166, 3168, 3183, 3490, 3509, 3518, 3546, 3576
Zero-point energy: 11.978 eV
Entropy at 298.15 K (vibrations below 60 cm^-1 counted as 60): 685.4 J/(mol K)
Rotational constants (GHz): 0.344, 0.197, 0.178

COC(=S)CC(C)=O, C5H8O2S

Harmonic vibrations (cm^-1): 38, 56, 102, 114, 193, 228, 266, 327, 354, 462, 520, 566, 648, 782, 830, 846, 978, 1008, 1082, 1171, 1180, 1185, 1216, 1267, 1332, 1359, 1397, 1453, 1475, 1485, 1488, 1490, 1500, 1786, 3045, 3053, 3060, 3116, 3128, 3145, 3167, 3180
Zero-point energy: 3.414 eV
Entropy at 298.15 K (vibrations below 60 cm^-1 counted as 60): 405.1 J/(mol K)
Rotational constants (GHz): 2.886, 1.070, 0.920